## Calculated conformers (gas phase, atoms numbered as in the SMILES, hydrogens last, machine-learned potential, ±0.4 kJ/mol)

### CN1CS[C@H]2NC[C@H]3[C@@H](C(=O)O)CCC[C@]3([P@](C)CC(=O)O)C[C@H]21

conformer: shape | ΔE (kJ/mol)
- 1: C8-C9-C10-O11 122°; C9-C10-O12-H36 171°; C15-C16-P17-C18 -68°; C16-P17-C19-C20 -108°; P17-C19-C20-O21 -44° | 0.00
- 2: C8-C9-C10-O11 -102°; C9-C10-O12-H36 -3°; C15-C16-P17-C18 -69°; C16-P17-C19-C20 168°; P17-C19-C20-O21 -95° | 4.74
- 3: C8-C9-C10-O11 -63°; C9-C10-O12-H36 179°; C15-C16-P17-C18 50°; C16-P17-C19-C20 -155°; P17-C19-C20-O21 103° | 13.77
- 4: C8-C9-C10-O11 114°; C9-C10-O12-H36 -177°; C15-C16-P17-C18 53°; C16-P17-C19-C20 -73°; P17-C19-C20-O21 -65° | 16.82
- 5: C8-C9-C10-O11 23°; C9-C10-O12-H36 -177°; C15-C16-P17-C18 36°; C16-P17-C19-C20 176°; P17-C19-C20-O21 -93° | 21.33

### C=C[C@@H](C[C@@H](C=C)OC)S(C)(=O)=O

- 1: C1-C2-C3-C4 120°; C2-C3-C4-C5 -62°; C3-C4-C5-C6 -178°; C4-C5-C6-C7 -119°; C4-C5-O8-C9 168° | 0.00
- 2: C1-C2-C3-C4 -12°; C2-C3-C4-C5 -72°; C3-C4-C5-C6 180°; C4-C5-C6-C7 -119°; C4-C5-O8-C9 168° | 7.28
- 3: C1-C2-C3-C4 117°; C2-C3-C4-C5 -72°; C3-C4-C5-C6 -179°; C4-C5-C6-C7 -3°; C4-C5-O8-C9 -63° | 8.17
- 4: C1-C2-C3-C4 -56°; C2-C3-C4-C5 -60°; C3-C4-C5-C6 -176°; C4-C5-C6-C7 -117°; C4-C5-O8-C9 172° | 9.60
- 5: C1-C2-C3-C4 121°; C2-C3-C4-C5 -168°; C3-C4-C5-C6 62°; C4-C5-C6-C7 -106°; C4-C5-O8-C9 85° | 11.64

### COC(=O)C[C@H](N)C(=O)NCC(=O)O

- 1: C1-O2-C3-O4 -1°; O2-C3-C5-C6 174°; C3-C5-C6-N7 -65°; C5-C6-N7-H21 -46°; C5-C6-C8-O9 -36° | 0.00
- 2: C1-O2-C3-O4 1°; O2-C3-C5-C6 -170°; C3-C5-C6-N7 -67°; C5-C6-N7-H21 56°; C5-C6-C8-O9 -81°; hydrogen bond N7-H···O4 2.23 Å; hydrogen bond N10-H···N7 2.14 Å | 1.55
- 3: C1-O2-C3-O4 -5°; O2-C3-C5-C6 -16°; C3-C5-C6-N7 70°; C5-C6-N7-H21 -46°; C5-C6-C8-O9 -29°; hydrogen bond N10-H···N7 2.15 Å | 2.14
- 4: C1-O2-C3-O4 -4°; O2-C3-C5-C6 -9°; C3-C5-C6-N7 68°; C5-C6-N7-H21 73°; C5-C6-C8-O9 -31° | 6.51
- 5: C1-O2-C3-O4 -4°; O2-C3-C5-C6 -141°; C3-C5-C6-N7 -166°; C5-C6-N7-H21 72°; C5-C6-C8-O9 -26° | 7.25

### CN(C)[C@]1(N)CCC[C@H](P(C)C)C[C@H]1C[C@H](O)S(C)(=O)=O

- 1: C1-N2-C4-N5 -180°; N2-C4-N5-H28 -170°; C8-C9-P10-C11 53°; C13-C14-C15-C16 -81°; C14-C15-C16-O17 43° | 0.00
- 2: C1-N2-C4-N5 55°; N2-C4-N5-H28 42°; C8-C9-P10-C11 173°; C13-C14-C15-C16 -65°; C14-C15-C16-O17 -62° | 4.00
- 3: C1-N2-C4-N5 178°; N2-C4-N5-H28 -135°; C8-C9-P10-C11 60°; C13-C14-C15-C16 78°; C14-C15-C16-O17 -61°; hydrogen bond N5-H···O17 2.16 Å; hydrogen bond O17-H···O20 2.26 Å | 4.73
- 4: C1-N2-C4-N5 179°; N2-C4-N5-H28 -50°; C8-C9-P10-C11 63°; C13-C14-C15-C16 79°; C14-C15-C16-O17 -46°; hydrogen bond O17-H···N5 1.88 Å | 9.16
- 5: C1-N2-C4-N5 167°; N2-C4-N5-H28 -74°; C8-C9-P10-C11 56°; C13-C14-C15-C16 -172°; C14-C15-C16-O17 -103°; hydrogen bond N5-H···O17 2.08 Å | 10.15